# Bond dissociation enthalpies of O=C(NC[N+](=O)[O-])OCO, calculated (isolated molecules, 298.15 K, from a machine-learned potential, ±0.5 kcal/mol)

bond	radicals formed	bond dissociation enthalpy (kcal/mol)
C-N	[CH2]NC(=O)OCO + O=[N+][O-]	55.7
C-H	O=C(N[CH][N+](=O)[O-])OCO + [H]	89.3
C-O	[O]C(=O)NC[N+](=O)[O-] + [CH2]O	96.2
C-N	[NH]C(=O)OCO + [CH2][N+](=O)[O-]	98.2
C-H	O=C(NC[N+](=O)[O-])O[CH]O + [H]	98.8
C-O	[CH2]OC(=O)NC[N+](=O)[O-] + [OH]	101.6
C-O	O=[C]NC[N+](=O)[O-] + [O]CO	101.8
C-N	O=[C]OCO + [NH]C[N+](=O)[O-]	102.7
O-H	[O]COC(=O)NC[N+](=O)[O-] + [H]	107.6
N-H	O=C([N]C[N+](=O)[O-])OCO + [H]	113.1